Reaction thermochemistry (computed, gas phase, 298.15 K, machine-learned potential, ±4 kJ/mol)

| reaction | type | ΔH (kJ/mol) |
| --- | --- | --- |
| N#Cc1ccc(C=CCOO)cc1 + O[N+](=O)[O-] = N#Cc1ccc(C=CCOO)c([N+](=O)[O-])c1 + O | nitration of the aromatic ring with nitric acid | -100.5 |
| N#Cc1ccc(C=CCOO)cc1 + C = CC=Cc1ccc(C#N)cc1 + COO | exchange of groups with methane | 16.7 |
| CN(C)C=C=CCc1ccc(C(F)(F)F)cc1 + BrBr = CN(C)C(Br)C(Br)=CCc1ccc(C(F)(F)F)cc1 | addition of bromine to the C=C bond | -175.3 |
| CN(C)C=C=CCc1ccc(C(F)(F)F)cc1 + ClCl = CN(C)C=C=CCc1ccc(C(F)(F)F)cc1Cl + Cl | chlorination of the aromatic ring | -125.2 |
| OB(O)CCC1(Cl)CCCC1C=Cc1ccccc1 + BrBr = OB(O)CCC1(Cl)CCCC1C(Br)C(Br)c1ccccc1 | addition of bromine to the C=C bond | -91.3 |
| OB(O)CCC1(Cl)CCCC1C=Cc1ccccc1 + O = OB(O)CCC1(O)CCCC1C=Cc1ccccc1 + Cl | exchange of chlorine for hydroxyl | 28.2 |
| O=C(CC1CCC1)NCc1ccc([N+](=O)[O-])cc1 + O[N+](=O)[O-] = O=C(CC1CCC1)NCc1ccc([N+](=O)[O-])cc1[N+](=O)[O-] + O | nitration of the aromatic ring with nitric acid | -110.5 |
| O=C(CC1CCC1)NCc1ccc([N+](=O)[O-])cc1 + 3 [H][H] = Nc1ccc(CNC(=O)CC2CCC2)cc1 + 2 O | reduction of the nitro group with hydrogen | -456.7 |
| C=C(C)C1CCC=C1NC(C)=O + ClCl = C=C(CCl)C1CCC=C1NC(C)=O + Cl | chlorination of a saturated carbon | -113.1 |
| C=C(C)C1CCC=C1NC(C)=O + C = C=CC + CC(=O)NC1=CCCC1C | exchange of groups with methane | 31.3 |
| OB(O)c1cccs1 + O[N+](=O)[O-] = O=[N+]([O-])c1csc(B(O)O)c1 + O | nitration of the aromatic ring with nitric acid | -121.3 |
| OB(O)c1cccs1 + ClCl = OB(O)c1ccc(Cl)s1 + Cl | chlorination of the aromatic ring | -106.9 |